**Enthalpies of homolysis (calculated, gas phase, 298.15 K, machine-learned potential, ±0.02 eV)**

CN(C)CCCCCS(C)(=O)=O

bond: radicals formed, enthalpy of homolysis (eV)
- C-N: [CH3] + C[N]CCCCCS(C)(=O)=O, 3.403
- C-N: C[N]C + [CH2]CCCCS(C)(=O)=O, 3.462
- C-C: [CH2]N(C)C + [CH2]CCCS(C)(=O)=O, 3.536
- C-C: [CH2]CN(C)C + [CH2]CCS(C)(=O)=O, 3.888
- C-C: [CH2]CCN(C)C + [CH2]CS(C)(=O)=O, 3.854
- C-C: [CH2]CCCN(C)C + [CH2]S(C)(=O)=O, 4.042
- C-S: [CH2]CCCCN(C)C + C[S](=O)=O, 3.165
- C-S: CN(C)CCCCC[S](=O)=O + [CH3], 3.109
- C-H: [CH2]N(C)CCCCCS(C)(=O)=O + [H], 4.028
- C-H: CN(C)[CH]CCCCS(C)(=O)=O + [H], 4.008
- C-H: CN(C)C[CH]CCCS(C)(=O)=O + [H], 4.257
- C-H: CN(C)CC[CH]CCS(C)(=O)=O + [H], 4.179
- C-H: CN(C)CCC[CH]CS(C)(=O)=O + [H], 4.198
- C-H: CN(C)CCCC[CH]S(C)(=O)=O + [H], 4.372
- C-H: [CH2]S(=O)(=O)CCCCCN(C)C + [H], 4.537

CN(C)CCCCC[N+](=O)[O-]

- C-N: [CH3] + C[N]CCCCC[N+](=O)[O-], 3.376
- C-N: C[N]C + [CH2]CCCC[N+](=O)[O-], 3.473
- C-C: [CH2]N(C)C + [CH2]CCC[N+](=O)[O-], 3.528
- C-C: [CH2]CN(C)C + [CH2]CC[N+](=O)[O-], 3.893
- C-C: [CH2]CCN(C)C + [CH2]C[N+](=O)[O-], 3.957
- C-C: [CH2]CCCN(C)C + [CH2][N+](=O)[O-], 3.964
- C-H: [CH2]N(C)CCCCC[N+](=O)[O-] + [H], 4.014
- C-H: CN(C)[CH]CCCC[N+](=O)[O-] + [H], 3.994
- C-H: CN(C)C[CH]CCC[N+](=O)[O-] + [H], 4.269
- C-H: CN(C)CC[CH]CC[N+](=O)[O-] + [H], 4.309
- C-H: CN(C)CCC[CH]C[N+](=O)[O-] + [H], 4.312
- C-H: CN(C)CCCC[CH][N+](=O)[O-] + [H], 4.178
- C-N: [CH2]CCCCN(C)C + O=[N+][O-], 2.732

COC(=O)CCCCCC(=O)OC

- C-O: [CH3] + COC(=O)CCCCCC([O])=O, 3.803
- C-O: C[O] + COC(=O)CCCCC[C]=O, 4.352
- C-C: CO[C]=O + [CH2]CCCCC(=O)OC, 4.084
- C-C: [CH2]C(=O)OC + [CH2]CCCC(=O)OC, 3.737
- C-C: [CH2]CC(=O)OC + [CH2]CCC(=O)OC, 3.898
- C-H: [CH2]OC(=O)CCCCCC(=O)OC + [H], 4.314
- C-H: COC(=O)[CH]CCCCC(=O)OC + [H], 4.079
- C-H: COC(=O)C[CH]CCCC(=O)OC + [H], 4.322
- C-H: COC(=O)CC[CH]CCC(=O)OC + [H], 4.231

COC(=O)CCCCCC(C)C

- C-O: [CH3] + CC(C)CCCCCC([O])=O, 3.775
- C-O: C[O] + CC(C)CCCCC[C]=O, 4.334
- C-C: CO[C]=O + [CH2]CCCCC(C)C, 4.064
- C-C: [CH2]C(=O)OC + [CH2]CCCC(C)C, 3.717
- C-C: [CH2]CC(=O)OC + [CH2]CCC(C)C, 3.860
- C-C: [CH2]CCC(=O)OC + [CH2]CC(C)C, 3.854
- C-C: [CH2]CCCC(=O)OC + [CH2]C(C)C, 3.832
- C-C: [CH2]CCCCC(=O)OC + C[CH]C, 3.767
- C-C: C[CH]CCCCCC(=O)OC + [CH3], 3.799
- C-H: [CH2]OC(=O)CCCCCC(C)C + [H], 4.306
- C-H: COC(=O)[CH]CCCCC(C)C + [H], 4.076
- C-H: COC(=O)C[CH]CCCC(C)C + [H], 4.327
- C-H: COC(=O)CC[CH]CCC(C)C + [H], 4.304
- C-H: COC(=O)CCC[CH]CC(C)C + [H], 4.258
- C-H: COC(=O)CCCC[CH]C(C)C + [H], 4.260
- C-H: COC(=O)CCCCC[C](C)C + [H], 4.187
- C-H: [CH2]C(C)CCCCCC(=O)OC + [H], 4.413

COC(=O)CCCCCC(F)(F)F

- C-O: [CH3] + [O]C(=O)CCCCCC(F)(F)F, 3.797
- C-O: C[O] + O=[C]CCCCCC(F)(F)F, 4.347
- C-C: CO[C]=O + [CH2]CCCCC(F)(F)F, 4.064
- C-C: [CH2]C(=O)OC + [CH2]CCCC(F)(F)F, 3.719
- C-C: [CH2]CC(=O)OC + [CH2]CCC(F)(F)F, 3.875
- C-C: [CH2]CCC(=O)OC + [CH2]CC(F)(F)F, 3.912
- C-C: [CH2]CCCC(=O)OC + [CH2]C(F)(F)F, 4.024
- C-C: [CH2]CCCCC(=O)OC + F[C](F)F, 4.405
- C-F: COC(=O)CCCCC[C](F)F + [F], 5.526
- C-H: [CH2]OC(=O)CCCCCC(F)(F)F + [H], 4.292
- C-H: COC(=O)[CH]CCCCC(F)(F)F + [H], 4.104
- C-H: COC(=O)C[CH]CCCC(F)(F)F + [H], 4.303
- C-H: COC(=O)CC[CH]CCC(F)(F)F + [H], 4.271
- C-H: COC(=O)CCC[CH]CC(F)(F)F + [H], 4.320
- C-H: COC(=O)CCCC[CH]C(F)(F)F + [H], 4.415

COC(=O)CCCCCCN

- C-O: [CH3] + NCCCCCCC([O])=O, 3.770
- C-O: C[O] + NCCCCCC[C]=O, 4.332
- C-C: CO[C]=O + [CH2]CCCCCN, 4.073
- C-C: [CH2]C(=O)OC + [CH2]CCCCN, 3.714
- C-C: [CH2]CC(=O)OC + [CH2]CCCN, 3.856
- C-C: [CH2]CCC(=O)OC + [CH2]CCN, 3.848
- C-C: [CH2]CCCC(=O)OC + [CH2]CN, 3.841
- C-C: [CH2]CCCCC(=O)OC + [CH2]N, 3.528
- C-N: [CH2]CCCCCC(=O)OC + [NH2], 3.683
- C-H: [CH2]OC(=O)CCCCCCN + [H], 4.307
- C-H: COC(=O)[CH]CCCCCN + [H], 4.061
- C-H: COC(=O)C[CH]CCCCN + [H], 4.288
- C-H: COC(=O)CC[CH]CCCN + [H], 4.305
- C-H: COC(=O)CCC[CH]CCN + [H], 4.270
- C-H: COC(=O)CCCC[CH]CN + [H], 4.319
- C-H: COC(=O)CCCCC[CH]N + [H], 3.992
- N-H: COC(=O)CCCCCC[NH] + [H], 4.311